## Calculated isomers (isolated molecules, 298.15 K, ±0.015 eV)

### C7H7NO2

{"isomer": "C=Cc1nc(C(C)=O)co1", "delta_h_relative_to_the_lowest_isomer_listed_ev": 0.000}
{"isomer": "C=Cc1cc(C(C)=O)no1", "delta_h_relative_to_the_lowest_isomer_listed_ev": 1.082}
{"isomer": "C=Cc1cc(C(C)=O)on1", "delta_h_relative_to_the_lowest_isomer_listed_ev": 1.143}
{"isomer": "O=Cc1cc(C2CC2)no1", "delta_h_relative_to_the_lowest_isomer_listed_ev": 1.787}

### C14H15Cl

{"isomer": "C=C(/C=C/C1CCC1)c1ccc(Cl)cc1", "delta_h_relative_to_the_lowest_isomer_listed_ev": 0.000}
{"isomer": "C=C(/C=C\\C1CCC1)c1ccc(Cl)cc1", "delta_h_relative_to_the_lowest_isomer_listed_ev": 0.093}

### C12H22B2FN5O4

{"isomer": "N[C@H](CC[C@H]1CCCN[C@@H](B(O)O)[C@H]1F)c1nnncc1B(O)O", "delta_h_relative_to_the_lowest_isomer_listed_ev": 0.000}
{"isomer": "N[C@H](CC[C@H]1CCCN[C@H](B(O)O)[C@@H]1F)c1nnncc1B(O)O", "delta_h_relative_to_the_lowest_isomer_listed_ev": 0.115}
{"isomer": "N[C@H](CC[C@@H]1CCCN[C@H](B(O)O)[C@H]1F)c1nnncc1B(O)O", "delta_h_relative_to_the_lowest_isomer_listed_ev": 0.183}
{"isomer": "N[C@H](CC[C@H]1CCCN[C@@H](B(O)O)[C@@H]1F)c1nnncc1B(O)O", "delta_h_relative_to_the_lowest_isomer_listed_ev": 0.224}